## Tautomers (computed, isolated molecules, 298.15 K, ±1.4 kJ/mol)

tautomer A     tautomer B     ΔH (A to B) (kJ/mol)  ΔG (A to B) (kJ/mol)  B at equilibrium (%)
CC=C(O)C(=O)O  CCC(=O)C(=O)O  -13                   -14                   >99